**Computed electron affinities of radicals (gas phase, 298.15 K, ±0.5 kcal/mol)**

{"radical": "CNC1C[N]CO1", "anion": "CNC1C[N-]CO1", "electron_affinity_kcal_per_mol": 28.1}
{"radical": "[NH]c1ccccc1CO", "anion": "[NH-]c1ccccc1CO", "electron_affinity_kcal_per_mol": 47.2}
{"radical": "Nc1ccccc1C[O]", "anion": "Nc1ccccc1C[O-]", "electron_affinity_kcal_per_mol": 57.0}